# Calculated vibrations (isolated molecules, harmonic)

## CC(=O)O[C@@H]1[C@@H]2C=CC=C[C@@H]21, C9H10O2

Vibrational wavenumbers, cm⁻¹: 54, 64, 92, 117, 196, 233, 326, 390, 417, 526, 548, 588, 601, 628, 694, 720, 766, 792, 820, 890, 927, 956, 970, 981, 984, 1018, 1040, 1051, 1070, 1076, 1110, 1125, 1195, 1204, 1244, 1272, 1361, 1378, 1407, 1431, 1434, 1471, 1481, 1487, 1610, 1683, 1809, 3065, 3141, 3170, 3177, 3179, 3182, 3185, 3195, 3197, 3205
Zero-point energy: 448 kJ/mol
Entropy at 298.15 K (vibrations below 60 cm^-1 counted as 60): 412.4 J/(mol K)
Rotational constants (GHz): 1.931, 0.955, 0.893

## COC(=O)[C@@H]1[C@@H]2C=CC=C[C@@H]21, C9H10O2

Vibrational wavenumbers, cm⁻¹: 30, 86, 121, 156, 172, 241, 279, 342, 445, 449, 530, 574, 617, 681, 707, 757, 789, 803, 822, 869, 938, 945, 976, 983, 1009, 1020, 1048, 1068, 1077, 1131, 1185, 1189, 1202, 1207, 1222, 1242, 1364, 1393, 1432, 1436, 1470, 1480, 1496, 1508, 1613, 1687, 1798, 3062, 3143, 3166, 3168, 3177, 3178, 3180, 3187, 3196, 3207
Zero-point energy: 450 kJ/mol
Entropy at 298.15 K (vibrations below 60 cm^-1 counted as 60): 407.8 J/(mol K)
Rotational constants (GHz): 1.915, 0.927, 0.915

## COC[C@@H]1[C@@H]2C=CC=C[C@@H]21, C9H12O

Vibrational wavenumbers, cm⁻¹: 45, 89, 116, 198, 233, 262, 314, 391, 436, 513, 546, 602, 642, 726, 753, 783, 817, 893, 934, 958, 971, 981, 986, 1002, 1025, 1051, 1091, 1125, 1130, 1166, 1187, 1193, 1205, 1228, 1247, 1288, 1365, 1367, 1411, 1434, 1463, 1472, 1486, 1499, 1510, 1522, 1610, 1681, 2980, 2991, 3044, 3056, 3138, 3162, 3165, 3174, 3176, 3183, 3192, 3202
Zero-point energy: 499 kJ/mol
Entropy at 298.15 K (vibrations below 60 cm^-1 counted as 60): 396.4 J/(mol K)
Rotational constants (GHz): 2.266, 0.981, 0.916

## COC[C@H]1[C@@H]2C=CC=C[C@@H]21, C9H12O

Vibrational wavenumbers, cm⁻¹: 68, 90, 100, 183, 234, 261, 305, 363, 370, 514, 533, 605, 621, 689, 753, 780, 871, 927, 950, 957, 980, 982, 986, 1023, 1028, 1077, 1098, 1112, 1146, 1174, 1186, 1191, 1203, 1222, 1234, 1272, 1323, 1360, 1409, 1432, 1456, 1478, 1490, 1500, 1510, 1523, 1607, 1680, 2963, 2991, 3001, 3045, 3140, 3154, 3162, 3169, 3174, 3180, 3193, 3203
Zero-point energy: 498 kJ/mol
Entropy at 298.15 K (vibrations below 60 cm^-1 counted as 60): 399.8 J/(mol K)
Rotational constants (GHz): 3.598, 0.713, 0.641